**Reaction energies (computed, gas phase, 298.15 K, ±0.02 to 0.05 eV)**

{"reaction": "N#Cc1ccc(C(Cl)Cc2ccc(Cl)cc2)c(Cl)c1 + hydrogen chloride (Cl) = N#Cc1ccc(C(Cl)Cc2ccc(Cl)cc2)cc1 + chlorine (ClCl)", "type": "reverse of the chlorination of the aromatic ring", "heat_of_reaction_ev": 1.202, "gibbs_energy_of_reaction_ev": 1.149}
{"reaction": "N#Cc1ccc(C(Cl)Cc2ccc(Cl)cc2)c([N+](=O)[O-])c1 + water (O) = N#Cc1ccc(C(Cl)Cc2ccc(Cl)cc2)cc1 + nitric acid (O[N+](=O)[O-])", "type": "reverse of the nitration of the aromatic ring with nitric acid", "heat_of_reaction_ev": 1.070, "gibbs_energy_of_reaction_ev": 0.977}
{"reaction": "N#Cc1ccc(C=Cc2ccc(Cl)cc2)cc1 + hydrogen chloride (Cl) = N#Cc1ccc(C(Cl)Cc2ccc(Cl)cc2)cc1", "type": "reverse of the loss of hydrogen chloride", "heat_of_reaction_ev": -0.428, "gibbs_energy_of_reaction_ev": 0.059}
{"reaction": "CCc1ccc(Cl)cc1 + N#Cc1ccc(CCl)cc1 = N#Cc1ccc(C(Cl)Cc2ccc(Cl)cc2)cc1 + methane (C)", "type": "reverse of the exchange of groups with methane", "heat_of_reaction_ev": -0.295, "gibbs_energy_of_reaction_ev": -0.132}
{"reaction": "Cc1ccc(C#N)cc1 + ClCCc1ccc(Cl)cc1 = N#Cc1ccc(C(Cl)Cc2ccc(Cl)cc2)cc1 + methane (C)", "type": "reverse of the exchange of groups with methane", "heat_of_reaction_ev": -0.187, "gibbs_energy_of_reaction_ev": -0.005}
{"reaction": "N#Cc1ccc(C(O)Cc2ccc(Cl)cc2)cc1 + hydrogen chloride (Cl) = N#Cc1ccc(C(Cl)Cc2ccc(Cl)cc2)cc1 + water (O)", "type": "reverse of the exchange of chlorine for hydroxyl", "heat_of_reaction_ev": -0.167, "gibbs_energy_of_reaction_ev": -0.188}
{"reaction": "NC(=O)c1ccc(C(Cl)Cc2ccc(Cl)cc2)cc1 = N#Cc1ccc(C(Cl)Cc2ccc(Cl)cc2)cc1 + water (O)", "type": "reverse of the addition of water to the C≡N bond", "heat_of_reaction_ev": 0.775, "gibbs_energy_of_reaction_ev": 0.275}
{"reaction": "N#Cc1ccc(C(Cl)C(Cl)c2ccc(Cl)cc2)cc1 + hydrogen chloride (Cl) = N#Cc1ccc(C(Cl)Cc2ccc(Cl)cc2)cc1 + chlorine (ClCl)", "type": "reverse of the chlorination of a saturated carbon", "heat_of_reaction_ev": 1.152, "gibbs_energy_of_reaction_ev": 1.105}
{"reaction": "C=Cc1ccc(C#N)cc1 + hydrogen chloride (Cl) = N#Cc1ccc(CCCl)cc1", "type": "reverse of the loss of hydrogen chloride", "heat_of_reaction_ev": -0.543, "gibbs_energy_of_reaction_ev": -0.091}
{"reaction": "N#Cc1ccc(C(Cl)CCl)cc1 + hydrogen chloride (Cl) = N#Cc1ccc(CCCl)cc1 + chlorine (ClCl)", "type": "reverse of the chlorination of a saturated carbon", "heat_of_reaction_ev": 1.220, "gibbs_energy_of_reaction_ev": 1.175}
{"reaction": "chloroethane (CCCl) + Cc1ccc(C#N)cc1 = N#Cc1ccc(CCCl)cc1 + methane (C)", "type": "reverse of the exchange of groups with methane", "heat_of_reaction_ev": -0.082, "gibbs_energy_of_reaction_ev": 0.027}
{"reaction": "N#Cc1ccc(CCCl)c([N+](=O)[O-])c1 + water (O) = N#Cc1ccc(CCCl)cc1 + nitric acid (O[N+](=O)[O-])", "type": "reverse of the nitration of the aromatic ring with nitric acid", "heat_of_reaction_ev": 1.128, "gibbs_energy_of_reaction_ev": 1.033}
{"reaction": "N#Cc1ccc(CCCl)cc1[N+](=O)[O-] + water (O) = N#Cc1ccc(CCCl)cc1 + nitric acid (O[N+](=O)[O-])", "type": "reverse of the nitration of the aromatic ring with nitric acid", "heat_of_reaction_ev": 1.025, "gibbs_energy_of_reaction_ev": 0.937}
{"reaction": "CCc1ccc(C#N)cc1 + chloromethane (CCl) = N#Cc1ccc(CCCl)cc1 + methane (C)", "type": "reverse of the exchange of groups with methane", "heat_of_reaction_ev": -0.172, "gibbs_energy_of_reaction_ev": -0.115}
{"reaction": "NC(=O)c1ccc(CCCl)cc1 = N#Cc1ccc(CCCl)cc1 + water (O)", "type": "reverse of the addition of water to the C≡N bond", "heat_of_reaction_ev": 0.765, "gibbs_energy_of_reaction_ev": 0.270}
{"reaction": "N#Cc1ccc(CC(Cl)Cl)cc1 + hydrogen chloride (Cl) = N#Cc1ccc(CCCl)cc1 + chlorine (ClCl)", "type": "reverse of the chlorination of a saturated carbon", "heat_of_reaction_ev": 1.169, "gibbs_energy_of_reaction_ev": 1.125}
{"reaction": "CC(N)Cl + 2-methylfuran (Cc1ccco1) = NC(Cl)Cc1ccco1 + methane (C)", "type": "reverse of the exchange of groups with methane", "heat_of_reaction_ev": -0.071, "gibbs_energy_of_reaction_ev": 0.037}
{"reaction": "NC(Cl)Cc1ccc(Cl)o1 + hydrogen chloride (Cl) = NC(Cl)Cc1ccco1 + chlorine (ClCl)", "type": "reverse of the chlorination of the aromatic ring", "heat_of_reaction_ev": 1.152, "gibbs_energy_of_reaction_ev": 1.127}
{"reaction": "NC(Cl)Cc1cc(Cl)co1 + hydrogen chloride (Cl) = NC(Cl)Cc1ccco1 + chlorine (ClCl)", "type": "reverse of the chlorination of the aromatic ring", "heat_of_reaction_ev": 1.126, "gibbs_energy_of_reaction_ev": 1.105}
{"reaction": "NC(O)Cc1ccco1 + hydrogen chloride (Cl) = NC(Cl)Cc1ccco1 + water (O)", "type": "reverse of the exchange of chlorine for hydroxyl", "heat_of_reaction_ev": -0.118, "gibbs_energy_of_reaction_ev": -0.146}
{"reaction": "NC(Cl)Cc1occc1[N+](=O)[O-] + water (O) = NC(Cl)Cc1ccco1 + nitric acid (O[N+](=O)[O-])", "type": "reverse of the nitration of the aromatic ring with nitric acid", "heat_of_reaction_ev": 1.254, "gibbs_energy_of_reaction_ev": 1.185}
{"reaction": "NC(Cl)Cc1cc([N+](=O)[O-])co1 + water (O) = NC(Cl)Cc1ccco1 + nitric acid (O[N+](=O)[O-])", "type": "reverse of the nitration of the aromatic ring with nitric acid", "heat_of_reaction_ev": 1.180, "gibbs_energy_of_reaction_ev": 1.127}
{"reaction": "NC=Cc1ccco1 + hydrogen chloride (Cl) = NC(Cl)Cc1ccco1", "type": "reverse of the loss of hydrogen chloride", "heat_of_reaction_ev": -0.442, "gibbs_energy_of_reaction_ev": 0.019}
{"reaction": "2-ethylfuran (CCc1ccco1) + NCCl = NC(Cl)Cc1ccco1 + methane (C)", "type": "reverse of the exchange of groups with methane", "heat_of_reaction_ev": -0.263, "gibbs_energy_of_reaction_ev": -0.145}
{"reaction": "NCCC(O)CN + hydrogen chloride (Cl) = NCCC(Cl)CN + water (O)", "type": "reverse of the exchange of chlorine for hydroxyl", "heat_of_reaction_ev": -0.131, "gibbs_energy_of_reaction_ev": -0.182}
{"reaction": "NCCC(Cl)(Cl)CN + hydrogen chloride (Cl) = NCCC(Cl)CN + chlorine (ClCl)", "type": "reverse of the chlorination of a saturated carbon", "heat_of_reaction_ev": 1.234, "gibbs_energy_of_reaction_ev": 1.200}
{"reaction": "CCCN + NCCCl = NCCC(Cl)CN + methane (C)", "type": "reverse of the exchange of groups with methane", "heat_of_reaction_ev": -0.293, "gibbs_energy_of_reaction_ev": -0.194}
{"reaction": "NC=CCCN + hydrogen chloride (Cl) = NCCC(Cl)CN", "type": "reverse of the loss of hydrogen chloride", "heat_of_reaction_ev": -0.459, "gibbs_energy_of_reaction_ev": -0.026}
{"reaction": "CC(Cl)CCN + methylamine (CN) = NCCC(Cl)CN + methane (C)", "type": "reverse of the exchange of groups with methane", "heat_of_reaction_ev": -0.232, "gibbs_energy_of_reaction_ev": -0.146}
{"reaction": "NCC=CCN + hydrogen chloride (Cl) = NCCC(Cl)CN", "type": "reverse of the loss of hydrogen chloride", "heat_of_reaction_ev": -0.766, "gibbs_energy_of_reaction_ev": -0.300}
{"reaction": "NCC(Cl)C(Cl)CN + hydrogen chloride (Cl) = NCCC(Cl)CN + chlorine (ClCl)", "type": "reverse of the chlorination of a saturated carbon", "heat_of_reaction_ev": 1.297, "gibbs_energy_of_reaction_ev": 1.218}
{"reaction": "Nc1ccc(C(O)CC(=O)O)cc1 + hydrogen chloride (Cl) = Nc1ccc(C(Cl)CC(=O)O)cc1 + water (O)", "type": "reverse of the exchange of chlorine for hydroxyl", "heat_of_reaction_ev": -0.112, "gibbs_energy_of_reaction_ev": -0.139}
{"reaction": "Nc1ccc(C(Cl)CC(=O)O)c(Cl)c1 + hydrogen chloride (Cl) = Nc1ccc(C(Cl)CC(=O)O)cc1 + chlorine (ClCl)", "type": "reverse of the chlorination of the aromatic ring", "heat_of_reaction_ev": 1.247, "gibbs_energy_of_reaction_ev": 1.215}
{"reaction": "propionic acid (CCC(=O)O) + Nc1ccc(CCl)cc1 = Nc1ccc(C(Cl)CC(=O)O)cc1 + methane (C)", "type": "reverse of the exchange of groups with methane", "heat_of_reaction_ev": -0.178, "gibbs_energy_of_reaction_ev": -0.044}
{"reaction": "Nc1ccc(C(Cl)C(Cl)C(=O)O)cc1 + hydrogen chloride (Cl) = Nc1ccc(C(Cl)CC(=O)O)cc1 + chlorine (ClCl)", "type": "reverse of the chlorination of a saturated carbon", "heat_of_reaction_ev": 1.075, "gibbs_energy_of_reaction_ev": 1.048}
{"reaction": "COC(=O)CC(Cl)c1ccc(N)cc1 + water (O) = Nc1ccc(C(Cl)CC(=O)O)cc1 + methanol (CO)", "type": "reverse of the esterification with methanol", "heat_of_reaction_ev": 0.226, "gibbs_energy_of_reaction_ev": 0.166}
{"reaction": "Nc1ccc(C=CC(=O)O)cc1 + hydrogen chloride (Cl) = Nc1ccc(C(Cl)CC(=O)O)cc1", "type": "reverse of the loss of hydrogen chloride", "heat_of_reaction_ev": -0.399, "gibbs_energy_of_reaction_ev": 0.071}
{"reaction": "Nc1ccc(C(Cl)CC(=O)O)cc1Cl + hydrogen chloride (Cl) = Nc1ccc(C(Cl)CC(=O)O)cc1 + chlorine (ClCl)", "type": "reverse of the chlorination of the aromatic ring", "heat_of_reaction_ev": 1.315, "gibbs_energy_of_reaction_ev": 1.275}
{"reaction": "Nc1ccc(C(Cl)CC(=O)O)cc1[N+](=O)[O-] + water (O) = Nc1ccc(C(Cl)CC(=O)O)cc1 + nitric acid (O[N+](=O)[O-])", "type": "reverse of the nitration of the aromatic ring with nitric acid", "heat_of_reaction_ev": 1.382, "gibbs_energy_of_reaction_ev": 1.301}
{"reaction": "Nc1ccc(C(Cl)C(Cl)c2ccc(Cl)cc2)cc1 + hydrogen chloride (Cl) = Nc1ccc(CC(Cl)c2ccc(Cl)cc2)cc1 + chlorine (ClCl)", "type": "reverse of the chlorination of a saturated carbon", "heat_of_reaction_ev": 1.218, "gibbs_energy_of_reaction_ev": 1.166}
{"reaction": "Nc1ccc(CC(O)c2ccc(Cl)cc2)cc1 + hydrogen chloride (Cl) = Nc1ccc(CC(Cl)c2ccc(Cl)cc2)cc1 + water (O)", "type": "reverse of the exchange of chlorine for hydroxyl", "heat_of_reaction_ev": -0.191, "gibbs_energy_of_reaction_ev": -0.214}
{"reaction": "Nc1ccc(CC(Cl)c2ccc(Cl)c(Cl)c2)cc1 + hydrogen chloride (Cl) = Nc1ccc(CC(Cl)c2ccc(Cl)cc2)cc1 + chlorine (ClCl)", "type": "reverse of the chlorination of the aromatic ring", "heat_of_reaction_ev": 1.189, "gibbs_energy_of_reaction_ev": 1.147}
{"reaction": "Nc1ccc(CC(Cl)(Cl)c2ccc(Cl)cc2)cc1 + hydrogen chloride (Cl) = Nc1ccc(CC(Cl)c2ccc(Cl)cc2)cc1 + chlorine (ClCl)", "type": "reverse of the chlorination of a saturated carbon", "heat_of_reaction_ev": 1.124, "gibbs_energy_of_reaction_ev": 1.069}
{"reaction": "Nc1ccc(CC(Cl)c2ccc(Cl)cc2)c([N+](=O)[O-])c1 + water (O) = Nc1ccc(CC(Cl)c2ccc(Cl)cc2)cc1 + nitric acid (O[N+](=O)[O-])", "type": "reverse of the nitration of the aromatic ring with nitric acid", "heat_of_reaction_ev": 1.240, "gibbs_energy_of_reaction_ev": 1.148}
{"reaction": "Nc1ccc(C=Cc2ccc(Cl)cc2)cc1 + hydrogen chloride (Cl) = Nc1ccc(CC(Cl)c2ccc(Cl)cc2)cc1", "type": "reverse of the loss of hydrogen chloride", "heat_of_reaction_ev": -0.437, "gibbs_energy_of_reaction_ev": 0.047}
{"reaction": "CC(Cl)c1ccc(Cl)cc1 + Cc1ccc(N)cc1 = Nc1ccc(CC(Cl)c2ccc(Cl)cc2)cc1 + methane (C)", "type": "reverse of the exchange of groups with methane", "heat_of_reaction_ev": -0.205, "gibbs_energy_of_reaction_ev": -0.045}
{"reaction": "Nc1ccc(CC(Cl)c2ccc(Cl)cc2[N+](=O)[O-])cc1 + water (O) = Nc1ccc(CC(Cl)c2ccc(Cl)cc2)cc1 + nitric acid (O[N+](=O)[O-])", "type": "reverse of the nitration of the aromatic ring with nitric acid", "heat_of_reaction_ev": 1.146, "gibbs_energy_of_reaction_ev": 1.052}
{"reaction": "CCCCC(Cl)CC(=O)O = O=C(O)CC(Cl)C1CCC1 + hydrogen ([H][H])", "type": "reverse of the opening of the four-membered ring with hydrogen", "heat_of_reaction_ev": 1.446, "gibbs_energy_of_reaction_ev": 1.104}
{"reaction": "O=C(O)CC=C1CCC1 + hydrogen chloride (Cl) = O=C(O)CC(Cl)C1CCC1", "type": "reverse of the loss of hydrogen chloride", "heat_of_reaction_ev": -0.716, "gibbs_energy_of_reaction_ev": -0.231}
{"reaction": "CCC(C)C(Cl)CC(=O)O = O=C(O)CC(Cl)C1CCC1 + hydrogen ([H][H])", "type": "reverse of the opening of the four-membered ring with hydrogen", "heat_of_reaction_ev": 1.457, "gibbs_energy_of_reaction_ev": 1.139}
{"reaction": "acetic acid (CC(=O)O) + CC(Cl)C1CCC1 = O=C(O)CC(Cl)C1CCC1 + methane (C)", "type": "reverse of the exchange of groups with methane", "heat_of_reaction_ev": -0.053, "gibbs_energy_of_reaction_ev": 0.056}
{"reaction": "COC(=O)CC(Cl)C1CCC1 + water (O) = O=C(O)CC(Cl)C1CCC1 + methanol (CO)", "type": "reverse of the esterification with methanol", "heat_of_reaction_ev": 0.226, "gibbs_energy_of_reaction_ev": 0.165}
{"reaction": "O=C(O)CC(O)C1CCC1 + hydrogen chloride (Cl) = O=C(O)CC(Cl)C1CCC1 + water (O)", "type": "reverse of the exchange of chlorine for hydroxyl", "heat_of_reaction_ev": -0.168, "gibbs_energy_of_reaction_ev": -0.215}
{"reaction": "O=C(O)CC(Cl)(Cl)C1CCC1 + hydrogen chloride (Cl) = O=C(O)CC(Cl)C1CCC1 + chlorine (ClCl)", "type": "reverse of the chlorination of a saturated carbon", "heat_of_reaction_ev": 1.149, "gibbs_energy_of_reaction_ev": 1.096}
{"reaction": "methylcyclobutane (CC1CCC1) + O=C(O)CCCl = O=C(O)CC(Cl)C1CCC1 + methane (C)", "type": "reverse of the exchange of groups with methane", "heat_of_reaction_ev": -0.288, "gibbs_energy_of_reaction_ev": -0.176}
{"reaction": "CCC(Cl)Cc1ccncc1 + formic acid (O=CO) = O=C(O)CC(Cl)Cc1ccncc1 + methane (C)", "type": "reverse of the exchange of groups with methane", "heat_of_reaction_ev": -0.372, "gibbs_energy_of_reaction_ev": -0.259}
{"reaction": "O=C(O)CC(Cl)Cc1ccncc1[N+](=O)[O-] + water (O) = O=C(O)CC(Cl)Cc1ccncc1 + nitric acid (O[N+](=O)[O-])", "type": "reverse of the nitration of the aromatic ring with nitric acid", "heat_of_reaction_ev": 1.136, "gibbs_energy_of_reaction_ev": 1.068}
{"reaction": "O=C(O)CC(Cl)C(Cl)c1ccncc1 + hydrogen chloride (Cl) = O=C(O)CC(Cl)Cc1ccncc1 + chlorine (ClCl)", "type": "reverse of the chlorination of a saturated carbon", "heat_of_reaction_ev": 1.191, "gibbs_energy_of_reaction_ev": 1.163}
{"reaction": "CCc1ccncc1 + O=C(O)CCCl = O=C(O)CC(Cl)Cc1ccncc1 + methane (C)", "type": "reverse of the exchange of groups with methane", "heat_of_reaction_ev": -0.243, "gibbs_energy_of_reaction_ev": -0.081}
{"reaction": "O=C(O)CC=Cc1ccncc1 + hydrogen chloride (Cl) = O=C(O)CC(Cl)Cc1ccncc1", "type": "reverse of the loss of hydrogen chloride", "heat_of_reaction_ev": -0.590, "gibbs_energy_of_reaction_ev": -0.084}
{"reaction": "O=C(O)CC(O)Cc1ccncc1 + hydrogen chloride (Cl) = O=C(O)CC(Cl)Cc1ccncc1 + water (O)", "type": "reverse of the exchange of chlorine for hydroxyl", "heat_of_reaction_ev": -0.084, "gibbs_energy_of_reaction_ev": -0.099}
{"reaction": "COC(=O)CC(Cl)Cc1ccncc1 + water (O) = O=C(O)CC(Cl)Cc1ccncc1 + methanol (CO)", "type": "reverse of the esterification with methanol", "heat_of_reaction_ev": 0.227, "gibbs_energy_of_reaction_ev": 0.169}
{"reaction": "O=C(O)C=CCc1ccncc1 + hydrogen chloride (Cl) = O=C(O)CC(Cl)Cc1ccncc1", "type": "reverse of the loss of hydrogen chloride", "heat_of_reaction_ev": -0.610, "gibbs_energy_of_reaction_ev": -0.119}
{"reaction": "CC(Cl)Cl + carbon dioxide (O=C=O) = O=C(O)CC(Cl)Cl", "type": "reverse of the loss of carbon dioxide", "heat_of_reaction_ev": 0.399, "gibbs_energy_of_reaction_ev": 0.853}
{"reaction": "O=C(O)CC(O)Cl + hydrogen chloride (Cl) = O=C(O)CC(Cl)Cl + water (O)", "type": "reverse of the exchange of chlorine for hydroxyl", "heat_of_reaction_ev": 0.160, "gibbs_energy_of_reaction_ev": 0.109}
{"reaction": "COC(=O)CC(Cl)Cl + water (O) = O=C(O)CC(Cl)Cl + methanol (CO)", "type": "reverse of the esterification with methanol", "heat_of_reaction_ev": 0.234, "gibbs_energy_of_reaction_ev": 0.180}
{"reaction": "propionic acid (CCC(=O)O) + dichloromethane (ClCCl) = O=C(O)CC(Cl)Cl + methane (C)", "type": "reverse of the exchange of groups with methane", "heat_of_reaction_ev": -0.188, "gibbs_energy_of_reaction_ev": -0.097}
{"reaction": "acetic acid (CC(=O)O) + CC(Cl)Cl = O=C(O)CC(Cl)Cl + methane (C)", "type": "reverse of the exchange of groups with methane", "heat_of_reaction_ev": 0.005, "gibbs_energy_of_reaction_ev": 0.112}
{"reaction": "O=C(O)CC(Cl)(Cl)Cl + hydrogen chloride (Cl) = O=C(O)CC(Cl)Cl + chlorine (ClCl)", "type": "reverse of the chlorination of a saturated carbon", "heat_of_reaction_ev": 0.909, "gibbs_energy_of_reaction_ev": 0.864}
{"reaction": "CNC(=O)CC(Cl)Cl + water (O) = O=C(O)CC(Cl)Cl + methylamine (CN)", "type": "reverse of the condensation of the acid with methylamine", "heat_of_reaction_ev": 0.344, "gibbs_energy_of_reaction_ev": 0.320}
{"reaction": "O=C(O)C(Cl)C(Cl)Cl + hydrogen chloride (Cl) = O=C(O)CC(Cl)Cl + chlorine (ClCl)", "type": "reverse of the chlorination of a saturated carbon", "heat_of_reaction_ev": 0.994, "gibbs_energy_of_reaction_ev": 0.963}
{"reaction": "C=CCC(Cl)C=O + water (O) = O=CC(Cl)CCCO", "type": "reverse of the loss of water", "heat_of_reaction_ev": -0.421, "gibbs_energy_of_reaction_ev": 0.117}
{"reaction": "OCCCC(Cl)C(O)O = O=CC(Cl)CCCO + water (O)", "type": "reverse of the hydration of the carbonyl group", "heat_of_reaction_ev": 0.376, "gibbs_energy_of_reaction_ev": -0.098}
{"reaction": "O=CCCC(Cl)C=O + hydrogen ([H][H]) = O=CC(Cl)CCCO", "type": "reverse of the loss of hydrogen from the alcohol", "heat_of_reaction_ev": -0.750, "gibbs_energy_of_reaction_ev": -0.343}
{"reaction": "CN=CC(Cl)CCCO + water (O) = O=CC(Cl)CCCO + methylamine (CN)", "type": "reverse of the imine formation with methylamine", "heat_of_reaction_ev": 0.237, "gibbs_energy_of_reaction_ev": 0.203}
{"reaction": "OCCCC(Cl)C=NO + water (O) = O=CC(Cl)CCCO + hydroxylamine (NO)", "type": "reverse of the oxime formation", "heat_of_reaction_ev": 0.551, "gibbs_energy_of_reaction_ev": 0.480}
{"reaction": "O=CC(Cl)CC(Cl)CO + hydrogen chloride (Cl) = O=CC(Cl)CCCO + chlorine (ClCl)", "type": "reverse of the chlorination of a saturated carbon", "heat_of_reaction_ev": 1.343, "gibbs_energy_of_reaction_ev": 1.342}
{"reaction": "formaldehyde (C=O) + CC(Cl)CCCO = O=CC(Cl)CCCO + methane (C)", "type": "reverse of the exchange of groups with methane", "heat_of_reaction_ev": -0.335, "gibbs_energy_of_reaction_ev": -0.257}
{"reaction": "O=CC(Cl)C(Cl)CCO + hydrogen chloride (Cl) = O=CC(Cl)CCCO + chlorine (ClCl)", "type": "reverse of the chlorination of a saturated carbon", "heat_of_reaction_ev": 1.222, "gibbs_energy_of_reaction_ev": 1.237}
{"reaction": "O=CC=COc1ccccc1 + hydrogen chloride (Cl) = O=CC(Cl)COc1ccccc1", "type": "reverse of the loss of hydrogen chloride", "heat_of_reaction_ev": -0.260, "gibbs_energy_of_reaction_ev": 0.196}
{"reaction": "O=C(O)C(Cl)COc1ccccc1 + water (O) = O=CC(Cl)COc1ccccc1 + hydrogen peroxide (OO)", "type": "reverse of the oxidation of the C(=O)-H group with hydrogen peroxide", "heat_of_reaction_ev": 3.768, "gibbs_energy_of_reaction_ev": 3.699}
{"reaction": "O=CC(Cl)COc1ccccc1Cl + hydrogen chloride (Cl) = O=CC(Cl)COc1ccccc1 + chlorine (ClCl)", "type": "reverse of the chlorination of the aromatic ring", "heat_of_reaction_ev": 1.198, "gibbs_energy_of_reaction_ev": 1.168}
{"reaction": "formaldehyde (C=O) + CC(Cl)COc1ccccc1 = O=CC(Cl)COc1ccccc1 + methane (C)", "type": "reverse of the exchange of groups with methane", "heat_of_reaction_ev": -0.243, "gibbs_energy_of_reaction_ev": -0.196}
{"reaction": "COC(O)C(Cl)COc1ccccc1 = O=CC(Cl)COc1ccccc1 + methanol (CO)", "type": "reverse of the addition of methanol to the carbonyl group", "heat_of_reaction_ev": 0.686, "gibbs_energy_of_reaction_ev": 0.095}
{"reaction": "CN=CC(Cl)COc1ccccc1 + water (O) = O=CC(Cl)COc1ccccc1 + methylamine (CN)", "type": "reverse of the imine formation with methylamine", "heat_of_reaction_ev": 0.285, "gibbs_energy_of_reaction_ev": 0.218}
{"reaction": "OC(O)C(Cl)COc1ccccc1 = O=CC(Cl)COc1ccccc1 + water (O)", "type": "reverse of the hydration of the carbonyl group", "heat_of_reaction_ev": 0.464, "gibbs_energy_of_reaction_ev": -0.065}
{"reaction": "O=CC(Cl)COc1ccc([N+](=O)[O-])cc1 + water (O) = O=CC(Cl)COc1ccccc1 + nitric acid (O[N+](=O)[O-])", "type": "reverse of the nitration of the aromatic ring with nitric acid", "heat_of_reaction_ev": 1.349, "gibbs_energy_of_reaction_ev": 1.282}
{"reaction": "OC(O)CC(Cl)C(F)F = O=CCC(Cl)C(F)F + water (O)", "type": "reverse of the hydration of the carbonyl group", "heat_of_reaction_ev": 0.350, "gibbs_energy_of_reaction_ev": -0.167}
{"reaction": "OCCC(Cl)C(F)F = O=CCC(Cl)C(F)F + hydrogen ([H][H])", "type": "reverse of the hydrogenation of the C=O bond", "heat_of_reaction_ev": 0.811, "gibbs_energy_of_reaction_ev": 0.433}
{"reaction": "O=CCC=C(F)F + hydrogen chloride (Cl) = O=CCC(Cl)C(F)F", "type": "reverse of the loss of hydrogen chloride", "heat_of_reaction_ev": -0.793, "gibbs_energy_of_reaction_ev": -0.316}
{"reaction": "CC(Cl)CC=O + FCF = O=CCC(Cl)C(F)F + methane (C)", "type": "reverse of the exchange of groups with methane", "heat_of_reaction_ev": -0.220, "gibbs_energy_of_reaction_ev": -0.148}
{"reaction": "N#CC(O)CC(Cl)C(F)F = O=CCC(Cl)C(F)F + hydrogen cyanide (C#N)", "type": "reverse of the addition of hydrogen cyanide to the carbonyl group", "heat_of_reaction_ev": 0.552, "gibbs_energy_of_reaction_ev": 0.047}
{"reaction": "O=C(O)CC(Cl)C(F)F + water (O) = O=CCC(Cl)C(F)F + hydrogen peroxide (OO)", "type": "reverse of the oxidation of the C(=O)-H group with hydrogen peroxide", "heat_of_reaction_ev": 3.841, "gibbs_energy_of_reaction_ev": 3.781}
{"reaction": "COC(O)CC(Cl)C(F)F = O=CCC(Cl)C(F)F + methanol (CO)", "type": "reverse of the addition of methanol to the carbonyl group", "heat_of_reaction_ev": 0.561, "gibbs_energy_of_reaction_ev": -0.017}
{"reaction": "CN=CCC(Cl)C(F)F + water (O) = O=CCC(Cl)C(F)F + methylamine (CN)", "type": "reverse of the imine formation with methylamine", "heat_of_reaction_ev": 0.207, "gibbs_energy_of_reaction_ev": 0.159}